Proton affinities, computed (isolated molecules, 298.15 K, ±1.8 kJ/mol):

**C=CC=CC(=O)O**

{"ion_formed": "C=CC=CC(O)=[OH+]", "atom": "O", "proton_affinity_kj_per_mol": 833}

**C=CC=CC(C)=O**

{"ion_formed": "C=CC=CC(C)=[OH+]", "atom": "O", "proton_affinity_kj_per_mol": 867}